Reaction enthalpies from bond strengths (calculated, gas phase, 298.15 K, bond dissociation enthalpies in kJ/mol, ±2 kJ/mol)

C=CC(OC(C)=N)SC + hydrogen sulfide, S → C=CC(S)OC(C)=N + methanethiol, CS
Broken: C-S in C=CC(OC(C)=N)SC 236.3, S-H in hydrogen sulfide, S 380.5
Formed: C-S in C=CC(S)OC(C)=N 249.6, S-H in methanethiol, CS 360.3
ΔH = 616.8 - 609.9 = 6.9 kJ/mol

C=CC(OC(C)=N)[N+](=O)[O-] + methane, C → C=CC(C)[N+](=O)[O-] + CC(=N)O
Broken: C-O in C=CC(OC(C)=N)[N+](=O)[O-] 271.8, C-H in methane, C 438.0
Formed: C-C in C=CC(C)[N+](=O)[O-] 315.6, O-H in CC(=N)O 421.8
ΔH = 709.8 - 737.4 = -27.6 kJ/mol

C=CC(OC(C)=N)c1ccc(C(F)(F)F)cc1 + hydrogen bromide, Br → C=CC(Br)OC(C)=N + trifluoromethylbenzene, FC(F)(F)c1ccccc1
Broken: C-C in C=CC(OC(C)=N)c1ccc(C(F)(F)F)cc1 364.0, Br-H in hydrogen bromide, Br 364.7
Formed: C-Br in C=CC(Br)OC(C)=N 226.6, C-H in trifluoromethylbenzene, FC(F)(F)c1ccccc1 473.1
ΔH = 728.7 - 699.7 = 29.0 kJ/mol

C=CC(OC(C)=N)c1ccco1 + hydrogen chloride, Cl → vinyl chloride, C=CCl + CC(=N)OCc1ccco1
Broken: C-C in C=CC(OC(C)=N)c1ccco1 358.8, Cl-H in hydrogen chloride, Cl 431.1
Formed: C-Cl in vinyl chloride, C=CCl 396.0, C-H in CC(=N)OCc1ccco1 358.1
ΔH = 789.9 - 754.1 = 35.8 kJ/mol

C#CC(C=C)OC(=O)CS + chloromethane, CCl → methane, C + C#CC(C=C)OC(=O)C(S)Cl
Broken: H-C in C#CC(C=C)OC(=O)CS 352.1, C-Cl in chloromethane, CCl 349.7
Formed: H-C in methane, C 438.0, C-Cl in C#CC(C=C)OC(=O)C(S)Cl 267.7
ΔH = 701.8 - 705.7 = -3.9 kJ/mol